Calculated conformers of CC#CC/C(O)=C\S(C)(=O)=O (gas phase, atoms numbered as in the SMILES, hydrogens last, ±0.1 kcal/mol)

| conformer | shape | energy above the lowest (kcal/mol) |
| --- | --- | --- |
| 1 | C3-C4-C5-O6 -14°; C4-C5-O6-H17 6°; C5-C7-S8-C9 -103° | 0.00 |
| 2 | C3-C4-C5-O6 9°; C4-C5-O6-H17 -4°; C5-C7-S8-C9 107° | 0.02 |
| 3 | C3-C4-C5-O6 14°; C4-C5-O6-H17 -6°; C5-C7-S8-C9 105° | 0.03 |
| 4 | C3-C4-C5-O6 -84°; C4-C5-O6-H17 177°; C5-C7-S8-C9 -80° | 1.64 |
| 5 | C3-C4-C5-O6 -64°; C4-C5-O6-H17 177°; C5-C7-S8-C9 98° | 3.21 |